Geometry and vibrations of CP(C)[C@@]1([N+](=O)[O-])CCC[C@@H](/C=C\[C@H]2COc3ncccc32)C1, C17H23N2O3P (computed, gas phase, Å, at the energy minimum)

46
C17H23N2O3P
H 1.8447 -0.7453 1.3368
C -0.3604 -1.0315 3.2303
P 0.1966 1.7795 -3.5090
H 2.6060 0.4913 0.3398
H 1.2280 -0.9110 4.6741
H -2.2946 0.7321 1.4336
C -2.2279 -0.0007 2.2337
H 1.1496 2.4873 1.6409
C 0.4692 0.7131 0.5350
C 0.5285 -3.5152 2.6190
H -0.3847 0.0403 0.6084
H -2.2738 1.7446 -3.3977
H -0.5830 2.1749 -0.6664
C 0.5048 1.6167 1.7284
C 1.6249 -1.0708 -0.7878
O -1.0937 -1.1832 -2.5844
C -0.0539 0.5810 -4.8720
H 1.3056 -0.9450 -2.9230
H -1.4976 0.4969 4.2133
N -1.0595 -0.1348 -1.9550
C -0.9353 -1.8588 2.2642
H -3.1845 -0.0649 2.7485
N -0.5325 -3.0630 1.9258
C 0.2998 1.5426 -0.7416
C 1.7262 -0.1556 0.4267
C 0.7279 -1.5101 3.9248
C -0.1625 1.4546 2.8758
H 0.7924 -1.7657 -0.6484
C -1.4878 2.4988 -3.4337
H -0.0211 2.1968 3.6523
C 1.4197 -0.2754 -2.0741
C -1.0710 0.2970 3.2306
C 0.2221 0.6703 -1.9917
H 2.2949 0.3536 -2.2602
H -0.9016 -0.0826 -4.7037
H 0.8681 -4.5076 2.3540
H -1.6178 3.1064 -4.3293
O -2.0192 0.3400 -1.3595
O -1.9795 -1.2875 1.6263
C 1.1784 -2.7973 3.6116
H -0.2255 1.1605 -5.7794
H -1.5830 3.1529 -2.5693
H 1.1678 2.1972 -0.8643
H 2.0243 -3.2315 4.1231
H 2.5268 -1.6763 -0.8842
H 0.8441 -0.0147 -5.0223

Harmonic vibrations (cm^-1): 24, 26, 33, 40, 69, 74, 104, 118, 140, 160, 172, 195, 207, 218, 230, 237, 245, 278, 291, 296, 320, 342, 356, 370, 394, 419, 445, 461, 496, 539, 554, 559, 576, 594, 613, 675, 692, 694, 726, 732, 753, 764, 788, 795, 814, 831, 839, 858, 871, 882, 891, 901, 918, 921, 952, 962, 964, 975, 986, 991, 1000, 1016, 1046, 1062, 1074, 1075, 1112, 1115, 1124, 1141, 1156, 1188, 1216, 1239, 1246, 1248, 1249, 1265, 1295, 1308, 1310, 1326, 1334, 1339, 1343, 1344, 1365, 1368, 1374, 1381, 1390, 1394, 1400, 1442, 1460, 1465, 1468, 1471, 1474, 1481, 1482, 1495, 1497, 1506, 1532, 1579, 1638, 1646, 1696, 3010, 3032, 3034, 3035, 3036, 3039, 3063, 3076, 3082, 3087, 3101, 3112, 3121, 3122, 3124, 3126, 3132, 3136, 3138, 3163, 3180, 3186, 3214
Zero-point energy: 1004.2 kJ/mol
Entropy at 298.15 K (vibrations below 60 cm^-1 counted as 60): 637.4 J/(mol K)
Rotational constants (GHz): 0.498, 0.162, 0.155